Computed conformers (gas phase, atoms numbered as in the SMILES, hydrogens last, from a machine-learned potential, ±0.1 kcal/mol):

**O=C/C=C(/O)Cc1ccncc1**

{"conformer": "1", "shape": "O1-C2-C3-C4 7°; C3-C4-O5-H15 3°; C3-C4-C6-C7 -98°; C4-C6-C7-C8 97°", "energy_above_the_lowest_kcal_per_mol": 0.00}
{"conformer": "2", "shape": "O1-C2-C3-C4 178°; C3-C4-O5-H15 3°; C3-C4-C6-C7 -101°; C4-C6-C7-C8 -76°", "energy_above_the_lowest_kcal_per_mol": 0.75}
{"conformer": "3", "shape": "O1-C2-C3-C4 -9°; C3-C4-O5-H15 -172°; C3-C4-C6-C7 111°; C4-C6-C7-C8 106°", "energy_above_the_lowest_kcal_per_mol": 1.03}
{"conformer": "4", "shape": "O1-C2-C3-C4 179°; C3-C4-O5-H15 170°; C3-C4-C6-C7 -124°; C4-C6-C7-C8 -122°", "energy_above_the_lowest_kcal_per_mol": 1.87}

**O=C/C=C(\O)Cc1ccncc1**

{"conformer": "1", "shape": "O1-C2-C3-C4 0°; C3-C4-O5-H15 0°; C3-C4-C6-C7 0°; C4-C6-C7-C8 -89°; hydrogen bond O5-H···O1 1.66 Å", "energy_above_the_lowest_kcal_per_mol": 0.00}
{"conformer": "2", "shape": "O1-C2-C3-C4 0°; C3-C4-O5-H15 -1°; C3-C4-C6-C7 103°; C4-C6-C7-C8 71°; hydrogen bond O5-H···O1 1.65 Å", "energy_above_the_lowest_kcal_per_mol": 0.57}

**O=CC/C(O)=C/C(F)F**

{"conformer": "1", "shape": "O1-C2-C3-C4 26°; C2-C3-C4-O5 -48°; C3-C4-O5-H13 31°; C4-C6-C7-F8 -118°; hydrogen bond O5-H···O1 1.88 Å", "energy_above_the_lowest_kcal_per_mol": 0.00}
{"conformer": "2", "shape": "O1-C2-C3-C4 -136°; C2-C3-C4-O5 -70°; C3-C4-O5-H13 177°; C4-C6-C7-F8 9°", "energy_above_the_lowest_kcal_per_mol": 0.93}
{"conformer": "3", "shape": "O1-C2-C3-C4 145°; C2-C3-C4-O5 -66°; C3-C4-O5-H13 178°; C4-C6-C7-F8 5°", "energy_above_the_lowest_kcal_per_mol": 1.35}
{"conformer": "4", "shape": "O1-C2-C3-C4 12°; C2-C3-C4-O5 76°; C3-C4-O5-H13 -177°; C4-C6-C7-F8 117°", "energy_above_the_lowest_kcal_per_mol": 1.55}
{"conformer": "5", "shape": "O1-C2-C3-C4 -124°; C2-C3-C4-O5 -164°; C3-C4-O5-H13 -1°; C4-C6-C7-F8 -119°", "energy_above_the_lowest_kcal_per_mol": 4.39}